Geometry and vibrations (calculated, isolated molecules, Å, at the energy minimum)

**Nc1ccc(/C=C\[C@@H](O)[SiH3])cc1, C9H13NOSi**

Vibrational wavenumbers, cm⁻¹: 38, 63, 78, 133, 141, 156, 245, 253, 290, 294, 319, 341, 393, 420, 455, 484, 541, 582, 616, 638, 646, 676, 716, 745, 788, 822, 831, 843, 863, 936, 957, 960, 961, 976, 996, 1026, 1034, 1060, 1093, 1147, 1175, 1200, 1216, 1256, 1296, 1311, 1338, 1357, 1370, 1436, 1468, 1558, 1624, 1656, 1674, 1678, 2246, 2261, 2267, 3020, 3138, 3158, 3169, 3173, 3185, 3204, 3567, 3671, 3811
Zero-point energy: 124.4 kcal/mol
Entropy at 298.15 K (vibrations below 60 cm^-1 counted as 60): 468.1 J/(mol K)
Rotational constants (GHz): 1.704, 0.378, 0.340

25
Nc1ccc(/C=C\[C@@H](O)[SiH3])cc1
N -0.241 4.218 0.912
C 0.151 2.948 0.489
C -0.247 1.808 1.187
C 0.089 0.543 0.725
C 0.829 0.369 -0.448
C 1.202 -0.944 -0.985
C 0.476 -2.074 -0.984
C -0.920 -2.269 -0.487
O -1.690 -3.017 -1.442
Si -0.963 -3.306 1.095
C 1.250 1.523 -1.120
C 0.912 2.789 -0.672
H -0.449 4.284 1.895
H 0.368 4.962 0.614
H -0.816 1.913 2.101
H -0.194 -0.318 1.314
H 2.173 -0.986 -1.467
H 0.912 -2.962 -1.430
H -1.392 -1.300 -0.299
H -1.642 -2.553 -2.281
H -0.249 -4.574 0.858
H -0.285 -2.559 2.175
H -2.358 -3.576 1.490
H 1.846 1.421 -2.018
H 1.238 3.662 -1.222

**Nc1ccc(/C=C/[C@@H](O)c2ccc(N)cc2)cc1, C15H16N2O**

Vibrational wavenumbers, cm⁻¹: 9, 18, 25, 68, 94, 105, 192, 201, 212, 257, 264, 286, 306, 319, 343, 364, 390, 403, 414, 414, 457, 486, 512, 543, 576, 600, 617, 642, 650, 653, 731, 736, 769, 811, 825, 829, 833, 848, 854, 867, 890, 951, 955, 970, 978, 990, 1031, 1034, 1061, 1089, 1098, 1126, 1144, 1146, 1191, 1198, 1212, 1225, 1243, 1270, 1302, 1311, 1320, 1330, 1344, 1354, 1360, 1380, 1413, 1467, 1471, 1558, 1560, 1627, 1636, 1656, 1657, 1673, 1675, 1697, 2995, 3126, 3157, 3164, 3168, 3170, 3171, 3181, 3185, 3193, 3218, 3565, 3568, 3666, 3671, 3840
Zero-point energy: 176.1 kcal/mol
Entropy at 298.15 K (vibrations below 60 cm^-1 counted as 60): 542.9 J/(mol K)
Rotational constants (GHz): 0.948, 0.148, 0.138

34
Nc1ccc(/C=C/[C@@H](O)c2ccc(N)cc2)cc1
N 1.801 5.884 -1.185
C 1.639 4.606 -0.651
C 2.741 3.855 -0.244
C 2.570 2.561 0.226
C 1.307 1.971 0.312
C 1.186 0.608 0.832
C 0.056 -0.059 1.099
C 0.046 -1.463 1.622
O -0.566 -1.516 2.907
C -0.712 -2.388 0.700
C -0.188 -2.677 -0.559
C -0.862 -3.506 -1.442
C -2.090 -4.069 -1.085
N -2.742 -4.957 -1.948
C -2.616 -3.780 0.173
C -1.934 -2.948 1.055
C 0.209 2.732 -0.107
C 0.369 4.023 -0.579
H 0.995 6.479 -1.095
H 2.641 6.354 -0.890
H 3.732 4.285 -0.299
H 3.438 1.994 0.538
H 2.128 0.098 1.015
H -0.920 0.390 0.952
H 1.083 -1.813 1.692
H -0.174 -0.816 3.434
H 0.758 -2.242 -0.856
H -0.435 -3.727 -2.412
H -3.735 -5.015 -1.797
H -2.534 -4.807 -2.921
H -3.561 -4.217 0.467
H -2.350 -2.738 2.028
H -0.785 2.308 -0.074
H -0.495 4.588 -0.907

**Nc1ccc(/C=C\[C@@H](O)c2ccc(N)cc2)cc1, C15H16N2O**

Vibrational wavenumbers, cm⁻¹: 21, 29, 56, 76, 112, 129, 163, 208, 250, 271, 284, 291, 315, 328, 359, 380, 392, 417, 420, 422, 462, 496, 502, 558, 592, 622, 636, 645, 650, 680, 718, 724, 750, 791, 813, 831, 835, 844, 850, 863, 878, 958, 963, 979, 985, 999, 1031, 1034, 1050, 1075, 1096, 1104, 1146, 1149, 1191, 1203, 1205, 1213, 1243, 1266, 1303, 1309, 1312, 1336, 1352, 1355, 1362, 1411, 1436, 1464, 1472, 1557, 1559, 1623, 1632, 1656, 1657, 1673, 1674, 1688, 3012, 3137, 3163, 3167, 3168, 3170, 3172, 3183, 3186, 3199, 3212, 3564, 3566, 3666, 3669, 3834
Zero-point energy: 176.5 kcal/mol
Entropy at 298.15 K (vibrations below 60 cm^-1 counted as 60): 534.6 J/(mol K)
Rotational constants (GHz): 0.750, 0.201, 0.176

34
Nc1ccc(/C=C\[C@@H](O)c2ccc(N)cc2)cc1
N -0.972 1.318 5.127
C -0.485 0.523 4.089
C -0.756 0.844 2.758
C -0.222 0.089 1.723
C 0.607 -1.009 1.978
C 1.200 -1.848 0.928
C 1.598 -1.488 -0.301
C 1.625 -0.107 -0.881
O 2.889 0.120 -1.509
C 0.555 0.127 -1.925
C -0.678 -0.518 -1.858
C -1.677 -0.258 -2.789
C -1.460 0.651 -3.823
N -2.478 0.955 -4.733
C -0.223 1.294 -3.898
C 0.767 1.036 -2.961
C 0.847 -1.336 3.317
C 0.324 -0.584 4.356
H -1.068 0.838 6.007
H -1.804 1.835 4.899
H -1.399 1.685 2.531
H -0.490 0.344 0.707
H 1.342 -2.887 1.204
H 2.001 -2.249 -0.961
H 1.498 0.626 -0.077
H 3.561 0.024 -0.831
H -0.864 -1.242 -1.075
H -2.628 -0.770 -2.716
H -3.153 0.217 -4.851
H -2.145 1.283 -5.624
H -0.039 2.003 -4.696
H 1.723 1.532 -3.040
H 1.464 -2.195 3.547
H 0.539 -0.853 5.382

**O=C(O)[C@@H](O)/C=C\C1CC1, C7H10O3**

Vibrational wavenumbers, cm⁻¹: 28, 49, 55, 127, 159, 275, 312, 322, 347, 374, 461, 556, 579, 607, 687, 716, 766, 782, 828, 841, 923, 948, 977, 993, 1056, 1081, 1089, 1124, 1133, 1149, 1187, 1207, 1225, 1245, 1275, 1324, 1360, 1374, 1440, 1458, 1473, 1514, 1697, 1807, 3064, 3142, 3147, 3148, 3156, 3178, 3230, 3244, 3752, 3771
Zero-point energy: 102.6 kcal/mol
Entropy at 298.15 K (vibrations below 60 cm^-1 counted as 60): 421.8 J/(mol K)
Rotational constants (GHz): 2.515, 0.772, 0.697

20
O=C(O)[C@@H](O)/C=C\C1CC1
O -2.526 -1.204 2.280
C -1.918 -0.646 1.402
O -2.502 -0.038 0.363
C -0.405 -0.558 1.362
O 0.114 -1.026 2.582
C 0.130 -1.360 0.209
C 0.513 -0.847 -0.961
C 0.461 0.595 -1.320
C 1.323 1.589 -0.583
C 1.641 1.221 -2.005
H -3.455 -0.159 0.469
H -0.149 0.495 1.225
H -0.632 -1.380 3.081
H 0.194 -2.426 0.391
H 0.875 -1.529 -1.722
H -0.511 0.958 -1.626
H 1.972 1.199 0.188
H 0.917 2.570 -0.390
H 2.501 0.589 -2.171
H 1.456 1.955 -2.774

**O=C(O)[C@@H](O)/C=C/CCO, C6H10O4**

Vibrational wavenumbers, cm⁻¹: 32, 54, 77, 89, 147, 223, 248, 309, 329, 356, 383, 400, 466, 499, 572, 650, 654, 764, 794, 878, 914, 936, 968, 1010, 1036, 1094, 1131, 1158, 1197, 1211, 1228, 1268, 1306, 1326, 1354, 1365, 1369, 1383, 1430, 1458, 1481, 1520, 1721, 1814, 3008, 3019, 3038, 3094, 3109, 3163, 3167, 3751, 3770, 3812
Zero-point energy: 102.3 kcal/mol
Entropy at 298.15 K (vibrations below 60 cm^-1 counted as 60): 436.0 J/(mol K)
Rotational constants (GHz): 2.858, 0.558, 0.532

20
O=C(O)[C@@H](O)/C=C/CCO
O 1.065 -1.748 3.062
C 1.378 -1.664 1.902
O 2.642 -1.584 1.472
C 0.371 -1.633 0.769
O -0.908 -1.872 1.282
C 0.475 -0.317 0.038
C -0.501 0.589 0.022
C -0.429 1.879 -0.733
C -1.365 1.859 -1.935
O -0.990 0.877 -2.884
H 3.209 -1.599 2.254
H 0.646 -2.439 0.080
H -0.819 -1.892 2.243
H 1.412 -0.135 -0.476
H -1.424 0.361 0.542
H -0.717 2.707 -0.081
H 0.589 2.059 -1.081
H -1.325 2.812 -2.459
H -2.396 1.700 -1.600
H -0.914 0.040 -2.418

**O=C(O)[C@@H](O)/C=C\CCO, C6H10O4**

Vibrational wavenumbers, cm⁻¹: 34, 45, 96, 139, 151, 193, 236, 268, 341, 374, 436, 509, 534, 558, 593, 644, 716, 741, 761, 869, 904, 941, 992, 1014, 1028, 1092, 1104, 1143, 1197, 1228, 1257, 1273, 1292, 1314, 1321, 1364, 1415, 1432, 1447, 1470, 1488, 1528, 1707, 1848, 3027, 3033, 3050, 3076, 3102, 3151, 3185, 3653, 3680, 3867
Zero-point energy: 102.7 kcal/mol
Entropy at 298.15 K (vibrations below 60 cm^-1 counted as 60): 427.0 J/(mol K)
Rotational constants (GHz): 2.755, 0.725, 0.610

20
O=C(O)[C@@H](O)/C=C\CCO
O 0.795 2.147 -2.872
C 0.802 0.969 -2.645
O 1.338 0.073 -3.477
C 0.194 0.386 -1.375
O 0.381 -1.021 -1.414
C 0.819 1.020 -0.161
C 0.261 1.010 1.050
C -1.056 0.390 1.407
C -0.888 -0.946 2.109
O -0.337 -1.867 1.167
H 1.233 -0.794 -3.053
H -0.872 0.627 -1.417
H 0.198 -1.383 -0.534
H 1.791 1.479 -0.294
H 0.815 1.452 1.870
H -1.677 0.236 0.524
H -1.605 1.054 2.078
H -0.220 -0.841 2.967
H -1.856 -1.307 2.458
H -0.116 -2.684 1.614